Reaction enthalpies from bond strengths, computed (gas phase, 298.15 K, bond dissociation enthalpies in kcal/mol, ±0.6 kcal/mol)

O=C1C=CC(=O)C(CC(=O)O)=C1 + chlorine (ClCl) -> O=C(O)CCl + O=C1C=CC(=O)C(Cl)=C1
Broken: C-C in O=C1C=CC(=O)C(CC(=O)O)=C1 100.6, Cl-Cl in chlorine (ClCl) 57.8
Formed: C-Cl in O=C(O)CCl 75.9, C-Cl in O=C1C=CC(=O)C(Cl)=C1 95.3
ΔH = 158.4 - 171.2 = -12.8 kcal/mol